Reaction thermochemistry (calculated, isolated molecules, 298.15 K, ±0.4 to 1 kcal/mol)

| reaction | type | heat of reaction (kcal/mol) | ΔG (kcal/mol) |
| --- | --- | --- | --- |
| COC(=O)c1ccnnc1Nc1cnsc1 + chlorine, ClCl = COC(=O)c1ccnnc1Nc1cnsc1Cl + hydrogen chloride, Cl | chlorination of the aromatic ring | -24.5 | -23.8 |
| COC(=O)c1ccnnc1Nc1cnsc1 + nitric acid, O[N+](=O)[O-] = COC(=O)c1ccnnc1Nc1cnsc1[N+](=O)[O-] + water, O | nitration of the aromatic ring with nitric acid | -25.2 | -23.1 |
| COC(=O)c1ccnnc1Nc1cnsc1 + nitric acid, O[N+](=O)[O-] = COC(=O)c1c([N+](=O)[O-])cnnc1Nc1cnsc1 + water, O | nitration of the aromatic ring with nitric acid | -19.3 | -17.9 |
| COC(=O)c1ccnnc1Nc1cnsc1 + methane, C = methyl formate, COC=O + Cc1ccnnc1Nc1cnsc1 | exchange of groups with methane | 10.0 | 7.2 |
| COC(=O)c1ccnnc1Nc1cnsc1 + chlorine, ClCl = O=C(OCCl)c1ccnnc1Nc1cnsc1 + hydrogen chloride, Cl | chlorination of a saturated carbon | -27.1 | -26.2 |
| COC(=O)c1ccnnc1Nc1cnsc1 + water, O = methanol, CO + O=C(O)c1ccnnc1Nc1cnsc1 | hydrolysis of the C(=O)-O bond | 5.5 | 4.3 |
| COC(=O)c1ccnnc1Nc1cnsc1 + chlorine, ClCl = COC(=O)c1cc(Cl)nnc1Nc1cnsc1 + hydrogen chloride, Cl | chlorination of the aromatic ring | -28.2 | -27.7 |
| CC=[N+]=[N-] + water, O = ethanol, CCO + nitrogen, N#N | exchange of diazo nitrogen for water | -57.7 | -56.3 |
| CC=[N+]=[N-] + chlorine, ClCl = [N-]=[N+]=CCCl + hydrogen chloride, Cl | chlorination of a saturated carbon | -28.6 | -27.7 |
| CC=[N+]=[N-] + methane, C = diazomethane, C=[N+]=[N-] + ethane, CC | exchange of groups with methane | 2.5 | 3.1 |